A relaxed molecule, computed positions (Å). Atoms in the order of the SMILES, hydrogens last

**O=C(O)Cc1ccnc(S)n1**

atom x y z
O1 3.156 1.526 -1.209
C2 2.439 0.811 -0.569
O3 2.571 0.670 0.752
C4 1.359 -0.041 -1.231
C5 0.048 -0.107 -0.505
C6 -1.162 0.159 -1.130
C7 -2.306 0.043 -0.356
N8 -2.280 -0.300 0.932
C9 -1.069 -0.523 1.441
S10 -0.933 -0.967 3.128
N11 0.094 -0.448 0.789
H12 1.839 0.119 1.089
H13 1.763 -1.055 -1.293
H14 1.224 0.331 -2.241
H15 -1.209 0.444 -2.169
H16 -3.285 0.233 -0.777
H17 -2.250 -0.895 3.348

Bonds of each atom but hydrogen, with their lengths:
O1: C2 1.198
C2: O1 1.198, O3 1.335, C4 1.527
O3: C2 1.335, H12 0.976
C4: C2 1.527, C5 1.500, H13 1.093, H14 1.085
C5: C4 1.500, C6 1.388, N11 1.339
C6: C5 1.388, C7 1.386, H15 1.078
C7: C6 1.386, N8 1.333, H16 1.082
N8: C7 1.333, C9 1.332
C9: N8 1.332, S10 1.750, N11 1.335
S10: C9 1.750, H17 1.337
N11: C5 1.339, C9 1.335